## Conformers of CN(C)c1ncc(C(=O)O)cn1, computed (isolated molecules, atoms numbered as in the SMILES, hydrogens last, machine-learned potential, ±0.1 kcal/mol)

conformer,shape,ΔE (kcal/mol)
1,C1-N2-C4-N5 9°; C6-C7-C8-O9 1°; C7-C8-O10-H20 180°,0.00
2,C1-N2-C4-N5 -171°; C6-C7-C8-O9 172°; C7-C8-O10-H20 -4°,6.64